**Reaction energies (computed, gas phase, 298.15 K, ±0.5 kcal/mol)**

{"reaction": "BCCC#N + methane (C) -> BCCC + hydrogen cyanide (C#N)", "type": "exchange of groups with methane", "delta_h_kcal_per_mol": 10.1, "gibbs_energy_of_reaction_kcal_per_mol": 10.3}
{"reaction": "BCCC#N + methane (C) -> BCC + acetonitrile (CC#N)", "type": "exchange of groups with methane", "delta_h_kcal_per_mol": 2.3, "gibbs_energy_of_reaction_kcal_per_mol": 1.2}
{"reaction": "BCCC#N + chlorine (ClCl) -> BC(Cl)CC#N + hydrogen chloride (Cl)", "type": "chlorination of a saturated carbon", "delta_h_kcal_per_mol": -28.9, "gibbs_energy_of_reaction_kcal_per_mol": -27.7}
{"reaction": "BCCC#N + chlorine (ClCl) -> BCC(Cl)C#N + hydrogen chloride (Cl)", "type": "chlorination of a saturated carbon", "delta_h_kcal_per_mol": -24.5, "gibbs_energy_of_reaction_kcal_per_mol": -23.6}